# Tautomeric equilibria, computed (gas phase, 298.15 K, ±0.3 to 0.9 kcal/mol)

tautomer A: tautomer B | ΔH (A to B) (kcal/mol) | ΔG (A to B) (kcal/mol)
C#Cc1ccc(NC(N)=O)cc1C(O)Sc1ccnnn1: C#Cc1ccc(NC(=N)O)cc1C(O)Sc1ccnnn1 | 15.2 | 15.3
C#Cc1ccc(NC(N)=O)cc1C(O)Sc1ccnnn1: C#Cc1ccc(N=C(N)O)cc1C(O)Sc1ccnnn1 | 11.1 | 11.2
CC(C)NC(=O)NCC#N: CC(C)N=C(O)NCC#N | 16.6 | 16.8
CC(C)NC(=O)NCC#N: CC(C)NC(O)=NCC#N | 15.3 | 15.0
CC1CCCCC1C(N)=O: CC1CCCCC1C(=N)O | 11.5 | 12.5
CC1CCCCC1C(N)=O: CC1CCCCC1=C(N)O | 26.5 | 26.8
CC(CO)OC(=O)CS(C)=O: CC(CO)OC(O)=CS(C)=O | 19.0 | 18.5
C#Cc1ccc2cccc(C(N)=O)c2c1: C#Cc1ccc2cccc(C(=N)O)c2c1 | 11.7 | 12.0
Oc1ccccc1 (phenol): O=C1C=CC=CC1 | 18.1 | 17.3
NC(=O)c1ccc(CCO)cc1: NC(=O)C1C=CC(=CCO)C=C1 | 29.7 | 29.2
NC(=O)c1ccc(CCO)cc1: NC(O)=c1ccc(=CCO)cc1 | 40.1 | 39.6
NC(=O)c1ccc(CCO)cc1: N=C(O)C1C=CC(=CCO)C=C1 | 42.7 | 42.5
NC(=O)c1ccc(CCO)cc1: N=C(O)c1ccc(CCO)cc1 | 11.4 | 11.6
CCC(N)C(=O)OCNC(C)=O: CCC(N)=C(O)OCNC(C)=O | 22.9 | 23.9
CCC(N)C(=O)OCNC(C)=O: C=C(O)NCOC(=O)C(N)CC | 23.8 | 24.6
CCC(N)C(=O)OCNC(C)=O: C=C(O)NCOC(O)=C(N)CC | 47.8 | 48.8
CCC(N)C(=O)OCNC(C)=O: CCC(=N)C(O)OCN=C(C)O | 31.8 | 32.3